One bond to hydrogen stretched or pressed: calculated positions (nm) and forces (kJ/mol/nm, ±9); atoms in the order of the SMILES, hydrogens last

| molecule | bond | relaxed length (nm) | length (nm) | force on H, away from its neighbour (kJ/mol/nm) | energy above the relaxed shape (kJ/mol) |
| --- | --- | --- | --- | --- | --- |
| CC(C)/C=C/[C@@H](N)C=O | C3–H16 | 0.1092 | 0.1004 | 3562 | 14.3 |
| O=C(O)[C@@H]1C[C@@H]1/C=C/F | O3–H10 | 0.0965 | 0.1255 | -5497 | 109.6 |

**CC(C)/C=C/[C@@H](N)C=O**

22
positions, forces
C 0.1270 -0.1274 0.2073 13 12 -13
C 0.1067 -0.1243 0.0559 -44 -74 -25
C 0.2408 -0.1381 -0.0159 -1991 -2573 -815
C 0.0386 0.0026 0.0148 54 12 26
C -0.0788 0.0100 -0.0478 -33 28 -19
C -0.1445 0.1392 -0.0872 -15 -23 -9
N -0.1831 0.1382 -0.2267 -19 26 -7
C -0.2667 0.1640 -0.0012 48 -3 42
O -0.3727 0.2015 -0.0446 -42 8 -26
H 0.1763 -0.2197 0.2378 0 -4 0
H 0.1898 -0.0439 0.2387 -1 2 15
H 0.0320 -0.1199 0.2600 -8 -1 6
H 0.0427 -0.2081 0.0273 -22 4 4
H 0.2278 -0.1374 -0.1240 -43 -61 -23
H 0.2905 -0.2310 0.0123 -58 -27 -26
H 0.3015 -0.0620 0.0088 2145 2705 876
H 0.0919 0.0947 0.0379 -17 -13 -5
H -0.1331 -0.0800 -0.0744 8 2 0
H -0.0760 0.2211 -0.0596 4 6 5
H -0.2595 0.2029 -0.2421 25 -24 8
H -0.1056 0.1631 -0.2862 -6 -3 -5
H -0.2513 0.1476 0.1069 2 -1 -8

**O=C(O)[C@@H]1C[C@@H]1/C=C/F**

16
positions, forces
O -0.1883 -0.0592 0.0386 93 -173 35
C -0.1604 0.0380 -0.0268 -617 88 310
O -0.2400 0.1468 -0.0331 -3960 -826 2810
C -0.0381 0.0556 -0.1078 33 81 -27
C 0.0466 -0.0663 -0.1315 -10 -24 -9
C 0.0974 0.0382 -0.0383 -35 26 6
C 0.1081 0.0189 0.1078 7 -40 2
C 0.1141 -0.1004 0.1649 2 35 -24
F 0.1241 -0.1134 0.2979 -2 -4 21
H -0.3392 0.1214 0.0394 4473 817 -3106
H -0.0435 0.1323 -0.1834 16 7 -17
H 0.0073 -0.1572 -0.0885 -3 2 5
H 0.0938 -0.0762 -0.2280 0 5 -4
H 0.1722 0.1046 -0.0796 6 3 -4
H 0.1120 0.1067 0.1708 1 11 3
H 0.1111 -0.1955 0.1141 -5 -7 -1